## Enthalpies of homolysis, computed (isolated molecules, 298.15 K, some bonds left out, machine-learned potential, ±0.6 kcal/mol)

### O=C(COc1ccccc1)ON=Cc1ccco1

{"bond": "C-C", "radicals_formed": "[CH]=NOC(=O)COc1ccccc1 + [c]1ccco1", "enthalpy_of_homolysis_kcal_per_mol": 122.3}
{"bond": "C-H", "radicals_formed": "O=C(COc1ccccc1)ON=Cc1c[c]co1 + [H]", "enthalpy_of_homolysis_kcal_per_mol": 120.2}
{"bond": "C-H", "radicals_formed": "O=C(COc1ccccc1)ON=Cc1[c]cco1 + [H]", "enthalpy_of_homolysis_kcal_per_mol": 120.0}
{"bond": "C-H", "radicals_formed": "O=C(COc1ccccc1)ON=Cc1cc[c]o1 + [H]", "enthalpy_of_homolysis_kcal_per_mol": 119.8}
{"bond": "C-H", "radicals_formed": "O=C(COc1cc[c]cc1)ON=Cc1ccco1 + [H]", "enthalpy_of_homolysis_kcal_per_mol": 113.8}
{"bond": "C-H", "radicals_formed": "O=C(COc1[c]cccc1)ON=Cc1ccco1 + [H]", "enthalpy_of_homolysis_kcal_per_mol": 112.8}
{"bond": "C-H", "radicals_formed": "O=C(COc1c[c]ccc1)ON=Cc1ccco1 + [H]", "enthalpy_of_homolysis_kcal_per_mol": 112.7}
{"bond": "C-H", "radicals_formed": "O=C(COc1ccccc1)ON=[C]c1ccco1 + [H]", "enthalpy_of_homolysis_kcal_per_mol": 106.3}
{"bond": "C-O", "radicals_formed": "[O]CC(=O)ON=Cc1ccco1 + [c]1ccccc1", "enthalpy_of_homolysis_kcal_per_mol": 102.8}
{"bond": "C-H", "radicals_formed": "O=C([CH]Oc1ccccc1)ON=Cc1ccco1 + [H]", "enthalpy_of_homolysis_kcal_per_mol": 91.1}
{"bond": "C-C", "radicals_formed": "O=[C]ON=Cc1ccco1 + [CH2]Oc1ccccc1", "enthalpy_of_homolysis_kcal_per_mol": 87.3}
{"bond": "C-O", "radicals_formed": "O=[C]COc1ccccc1 + [O]N=Cc1ccco1", "enthalpy_of_homolysis_kcal_per_mol": 72.6}
{"bond": "C-O", "radicals_formed": "[CH2]C(=O)ON=Cc1ccco1 + [O]c1ccccc1", "enthalpy_of_homolysis_kcal_per_mol": 60.3}
{"bond": "N-O", "radicals_formed": "[O]C(=O)COc1ccccc1 + [N]=Cc1ccco1", "enthalpy_of_homolysis_kcal_per_mol": 55.5}

### O=C(C[SiH3])ON=CF

{"bond": "C-F", "radicals_formed": "[CH]=NOC(=O)C[SiH3] + [F]", "enthalpy_of_homolysis_kcal_per_mol": 119.0}
{"bond": "C-H", "radicals_formed": "O=C(C[SiH3])ON=[C]F + [H]", "enthalpy_of_homolysis_kcal_per_mol": 110.8}
{"bond": "C-H", "radicals_formed": "O=C([CH][SiH3])ON=CF + [H]", "enthalpy_of_homolysis_kcal_per_mol": 96.2}
{"bond": "Si-H", "radicals_formed": "O=C(C[SiH2])ON=CF + [H]", "enthalpy_of_homolysis_kcal_per_mol": 92.6}
{"bond": "C-C", "radicals_formed": "O=[C]ON=CF + [CH2][SiH3]", "enthalpy_of_homolysis_kcal_per_mol": 91.6}
{"bond": "C-Si", "radicals_formed": "[CH2]C(=O)ON=CF + [SiH3]", "enthalpy_of_homolysis_kcal_per_mol": 83.8}
{"bond": "C-O", "radicals_formed": "O=[C]C[SiH3] + [O]N=CF", "enthalpy_of_homolysis_kcal_per_mol": 76.1}
{"bond": "N-O", "radicals_formed": "[O]C(=O)C[SiH3] + [N]=CF", "enthalpy_of_homolysis_kcal_per_mol": 53.0}

### O=C(Cc1ccc(Cl)cc1)ON=CCCO

{"bond": "C-H", "radicals_formed": "O=C(Cc1c[c]c(Cl)cc1)ON=CCCO + [H]", "enthalpy_of_homolysis_kcal_per_mol": 114.5}
{"bond": "C-H", "radicals_formed": "O=C(Cc1[c]cc(Cl)cc1)ON=CCCO + [H]", "enthalpy_of_homolysis_kcal_per_mol": 113.5}
{"bond": "O-H", "radicals_formed": "[O]CCC=NOC(=O)Cc1ccc(Cl)cc1 + [H]", "enthalpy_of_homolysis_kcal_per_mol": 107.3}
{"bond": "C-H", "radicals_formed": "O=C(Cc1ccc(Cl)cc1)ON=[C]CCO + [H]", "enthalpy_of_homolysis_kcal_per_mol": 103.1}
{"bond": "C-C", "radicals_formed": "[CH]=NOC(=O)Cc1ccc(Cl)cc1 + [CH2]CO", "enthalpy_of_homolysis_kcal_per_mol": 99.9}
{"bond": "C-C", "radicals_formed": "[CH2]C(=O)ON=CCCO + Clc1cc[c]cc1", "enthalpy_of_homolysis_kcal_per_mol": 98.8}
{"bond": "C-Cl", "radicals_formed": "O=C(Cc1cc[c]cc1)ON=CCCO + [Cl]", "enthalpy_of_homolysis_kcal_per_mol": 97.0}
{"bond": "C-O", "radicals_formed": "[CH2]CC=NOC(=O)Cc1ccc(Cl)cc1 + [OH]", "enthalpy_of_homolysis_kcal_per_mol": 96.9}
{"bond": "C-H", "radicals_formed": "O=C(Cc1ccc(Cl)cc1)ON=CC[CH]O + [H]", "enthalpy_of_homolysis_kcal_per_mol": 95.5}
{"bond": "C-H", "radicals_formed": "O=C(Cc1ccc(Cl)cc1)ON=C[CH]CO + [H]", "enthalpy_of_homolysis_kcal_per_mol": 88.5}
{"bond": "C-H", "radicals_formed": "O=C([CH]c1ccc(Cl)cc1)ON=CCCO + [H]", "enthalpy_of_homolysis_kcal_per_mol": 83.6}
{"bond": "C-C", "radicals_formed": "O=[C]ON=CCCO + [CH2]c1ccc(Cl)cc1", "enthalpy_of_homolysis_kcal_per_mol": 78.6}
{"bond": "C-C", "radicals_formed": "[CH2]C=NOC(=O)Cc1ccc(Cl)cc1 + [CH2]O", "enthalpy_of_homolysis_kcal_per_mol": 75.8}
{"bond": "C-O", "radicals_formed": "O=[C]Cc1ccc(Cl)cc1 + [O]N=CCCO", "enthalpy_of_homolysis_kcal_per_mol": 75.5}
{"bond": "N-O", "radicals_formed": "[O]C(=O)Cc1ccc(Cl)cc1 + [N]=CCCO", "enthalpy_of_homolysis_kcal_per_mol": 51.9}

### O=C(Cc1ccccc1)ON=CCCO

{"bond": "C-H", "radicals_formed": "O=C(Cc1cc[c]cc1)ON=CCCO + [H]", "enthalpy_of_homolysis_kcal_per_mol": 113.0}
{"bond": "C-H", "radicals_formed": "O=C(Cc1[c]cccc1)ON=CCCO + [H]", "enthalpy_of_homolysis_kcal_per_mol": 112.9}
{"bond": "C-H", "radicals_formed": "O=C(Cc1c[c]ccc1)ON=CCCO + [H]", "enthalpy_of_homolysis_kcal_per_mol": 112.7}
{"bond": "O-H", "radicals_formed": "[O]CCC=NOC(=O)Cc1ccccc1 + [H]", "enthalpy_of_homolysis_kcal_per_mol": 107.0}
{"bond": "C-C", "radicals_formed": "[CH]=NOC(=O)Cc1ccccc1 + [CH2]CO", "enthalpy_of_homolysis_kcal_per_mol": 100.0}
{"bond": "C-C", "radicals_formed": "[CH2]C(=O)ON=CCCO + [c]1ccccc1", "enthalpy_of_homolysis_kcal_per_mol": 98.3}
{"bond": "C-O", "radicals_formed": "[CH2]CC=NOC(=O)Cc1ccccc1 + [OH]", "enthalpy_of_homolysis_kcal_per_mol": 96.8}
{"bond": "C-H", "radicals_formed": "O=C(Cc1ccccc1)ON=CC[CH]O + [H]", "enthalpy_of_homolysis_kcal_per_mol": 95.4}
{"bond": "C-H", "radicals_formed": "O=C(Cc1ccccc1)ON=C[CH]CO + [H]", "enthalpy_of_homolysis_kcal_per_mol": 88.1}
{"bond": "C-H", "radicals_formed": "O=C([CH]c1ccccc1)ON=CCCO + [H]", "enthalpy_of_homolysis_kcal_per_mol": 84.0}
{"bond": "C-C", "radicals_formed": "O=[C]ON=CCCO + [CH2]c1ccccc1", "enthalpy_of_homolysis_kcal_per_mol": 79.0}
{"bond": "C-C", "radicals_formed": "[CH2]C=NOC(=O)Cc1ccccc1 + [CH2]O", "enthalpy_of_homolysis_kcal_per_mol": 76.2}
{"bond": "C-O", "radicals_formed": "O=[C]Cc1ccccc1 + [O]N=CCCO", "enthalpy_of_homolysis_kcal_per_mol": 75.5}
{"bond": "N-O", "radicals_formed": "[O]C(=O)Cc1ccccc1 + [N]=CCCO", "enthalpy_of_homolysis_kcal_per_mol": 51.7}

### O=C(O)C=NOC(=O)CC(F)F

{"bond": "C-F", "radicals_formed": "O=C(O)C=NOC(=O)C[CH]F + [F]", "enthalpy_of_homolysis_kcal_per_mol": 120.7}
{"bond": "O-H", "radicals_formed": "[O]C(=O)C=NOC(=O)CC(F)F + [H]", "enthalpy_of_homolysis_kcal_per_mol": 112.6}
{"bond": "C-O", "radicals_formed": "O=[C]C=NOC(=O)CC(F)F + [OH]", "enthalpy_of_homolysis_kcal_per_mol": 110.1}
{"bond": "C-H", "radicals_formed": "O=C(O)[C]=NOC(=O)CC(F)F + [H]", "enthalpy_of_homolysis_kcal_per_mol": 106.6}
{"bond": "C-H", "radicals_formed": "O=C(O)C=NOC(=O)C[C](F)F + [H]", "enthalpy_of_homolysis_kcal_per_mol": 103.1}
{"bond": "C-H", "radicals_formed": "O=C(O)C=NOC(=O)[CH]C(F)F + [H]", "enthalpy_of_homolysis_kcal_per_mol": 99.0}
{"bond": "C-C", "radicals_formed": "O=[C]O + [CH]=NOC(=O)CC(F)F", "enthalpy_of_homolysis_kcal_per_mol": 94.2}
{"bond": "C-C", "radicals_formed": "O=[C]ON=CC(=O)O + [CH2]C(F)F", "enthalpy_of_homolysis_kcal_per_mol": 93.2}
{"bond": "C-C", "radicals_formed": "[CH2]C(=O)ON=CC(=O)O + F[CH]F", "enthalpy_of_homolysis_kcal_per_mol": 89.3}
{"bond": "C-O", "radicals_formed": "[O]N=CC(=O)O + O=[C]CC(F)F", "enthalpy_of_homolysis_kcal_per_mol": 71.0}
{"bond": "N-O", "radicals_formed": "[N]=CC(=O)O + [O]C(=O)CC(F)F", "enthalpy_of_homolysis_kcal_per_mol": 53.0}

### O=C(O)CC(=O)ON=COC(F)(F)F

{"bond": "C-F", "radicals_formed": "O=C(O)CC(=O)ON=CO[C](F)F + [F]", "enthalpy_of_homolysis_kcal_per_mol": 127.9}
{"bond": "O-H", "radicals_formed": "[O]C(=O)CC(=O)ON=COC(F)(F)F + [H]", "enthalpy_of_homolysis_kcal_per_mol": 111.0}
{"bond": "C-H", "radicals_formed": "O=C(O)CC(=O)ON=[C]OC(F)(F)F + [H]", "enthalpy_of_homolysis_kcal_per_mol": 110.3}
{"bond": "C-O", "radicals_formed": "O=[C]CC(=O)ON=COC(F)(F)F + [OH]", "enthalpy_of_homolysis_kcal_per_mol": 109.3}
{"bond": "C-O", "radicals_formed": "[CH]=NOC(=O)CC(=O)O + [O]C(F)(F)F", "enthalpy_of_homolysis_kcal_per_mol": 103.1}
{"bond": "C-H", "radicals_formed": "O=C(O)[CH]C(=O)ON=COC(F)(F)F + [H]", "enthalpy_of_homolysis_kcal_per_mol": 93.2}
{"bond": "C-C", "radicals_formed": "O=[C]O + [CH2]C(=O)ON=COC(F)(F)F", "enthalpy_of_homolysis_kcal_per_mol": 85.6}
{"bond": "C-C", "radicals_formed": "[CH2]C(=O)O + O=[C]ON=COC(F)(F)F", "enthalpy_of_homolysis_kcal_per_mol": 85.6}
{"bond": "C-O", "radicals_formed": "[O]C=NOC(=O)CC(=O)O + F[C](F)F", "enthalpy_of_homolysis_kcal_per_mol": 78.2}
{"bond": "C-O", "radicals_formed": "O=[C]CC(=O)O + [O]N=COC(F)(F)F", "enthalpy_of_homolysis_kcal_per_mol": 76.4}
{"bond": "N-O", "radicals_formed": "[O]C(=O)CC(=O)O + [N]=COC(F)(F)F", "enthalpy_of_homolysis_kcal_per_mol": 54.3}

### O=C(O)CCC(=O)ON=CC1CCC1

{"bond": "O-H", "radicals_formed": "[O]C(=O)CCC(=O)ON=CC1CCC1 + [H]", "enthalpy_of_homolysis_kcal_per_mol": 110.4}
{"bond": "C-O", "radicals_formed": "O=[C]CCC(=O)ON=CC1CCC1 + [OH]", "enthalpy_of_homolysis_kcal_per_mol": 110.2}
{"bond": "C-H", "radicals_formed": "O=C(O)CCC(=O)ON=[C]C1CCC1 + [H]", "enthalpy_of_homolysis_kcal_per_mol": 103.5}
{"bond": "C-H", "radicals_formed": "O=C(O)CCC(=O)ON=CC1[CH]CC1 + [H]", "enthalpy_of_homolysis_kcal_per_mol": 101.2}
{"bond": "C-H", "radicals_formed": "O=C(O)CCC(=O)ON=CC1C[CH]C1 + [H]", "enthalpy_of_homolysis_kcal_per_mol": 100.6}
{"bond": "C-C", "radicals_formed": "[CH]=NOC(=O)CCC(=O)O + [CH]1CCC1", "enthalpy_of_homolysis_kcal_per_mol": 98.6}
{"bond": "C-H", "radicals_formed": "O=C(O)[CH]CC(=O)ON=CC1CCC1 + [H]", "enthalpy_of_homolysis_kcal_per_mol": 95.5}
{"bond": "C-H", "radicals_formed": "O=C(O)C[CH]C(=O)ON=CC1CCC1 + [H]", "enthalpy_of_homolysis_kcal_per_mol": 95.5}
{"bond": "C-C", "radicals_formed": "O=[C]O + [CH2]CC(=O)ON=CC1CCC1", "enthalpy_of_homolysis_kcal_per_mol": 94.1}
{"bond": "C-C", "radicals_formed": "[CH2]CC(=O)O + O=[C]ON=CC1CCC1", "enthalpy_of_homolysis_kcal_per_mol": 91.9}
{"bond": "C-H", "radicals_formed": "O=C(O)CCC(=O)ON=C[C]1CCC1 + [H]", "enthalpy_of_homolysis_kcal_per_mol": 85.4}
{"bond": "C-C", "radicals_formed": "[CH2]C(=O)O + [CH2]C(=O)ON=CC1CCC1", "enthalpy_of_homolysis_kcal_per_mol": 83.5}
{"bond": "C-O", "radicals_formed": "O=[C]CCC(=O)O + [O]N=CC1CCC1", "enthalpy_of_homolysis_kcal_per_mol": 74.0}
{"bond": "N-O", "radicals_formed": "[O]C(=O)CCC(=O)O + [N]=CC1CCC1", "enthalpy_of_homolysis_kcal_per_mol": 52.0}

### O=CC=NOC(=O)CC(F)F

{"bond": "C-F", "radicals_formed": "O=CC=NOC(=O)C[CH]F + [F]", "enthalpy_of_homolysis_kcal_per_mol": 121.2}
{"bond": "C-H", "radicals_formed": "O=C[C]=NOC(=O)CC(F)F + [H]", "enthalpy_of_homolysis_kcal_per_mol": 107.8}
{"bond": "C-H", "radicals_formed": "O=CC=NOC(=O)C[C](F)F + [H]", "enthalpy_of_homolysis_kcal_per_mol": 103.1}
{"bond": "C-H", "radicals_formed": "O=CC=NOC(=O)[CH]C(F)F + [H]", "enthalpy_of_homolysis_kcal_per_mol": 98.3}
{"bond": "C-H", "radicals_formed": "O=[C]C=NOC(=O)CC(F)F + [H]", "enthalpy_of_homolysis_kcal_per_mol": 93.3}
{"bond": "C-C", "radicals_formed": "O=[C]ON=CC=O + [CH2]C(F)F", "enthalpy_of_homolysis_kcal_per_mol": 92.6}
{"bond": "C-C", "radicals_formed": "[CH2]C(=O)ON=CC=O + F[CH]F", "enthalpy_of_homolysis_kcal_per_mol": 89.6}
{"bond": "C-C", "radicals_formed": "[CH]=O + [CH]=NOC(=O)CC(F)F", "enthalpy_of_homolysis_kcal_per_mol": 88.2}
{"bond": "C-O", "radicals_formed": "[O]N=CC=O + O=[C]CC(F)F", "enthalpy_of_homolysis_kcal_per_mol": 70.6}
{"bond": "N-O", "radicals_formed": "[N]=CC=O + [O]C(=O)CC(F)F", "enthalpy_of_homolysis_kcal_per_mol": 53.0}